Conformers, calculated (isolated molecules, atoms numbered as in the SMILES, hydrogens last, from a machine-learned potential, ±0.4 kJ/mol)

OOC/C=C/Oc1ccccc1

| conformer | shape | ΔE (kJ/mol) |
| --- | --- | --- |
| 1 | H13-O1-O2-C3 94°; O1-O2-C3-C4 -70°; O2-C3-C4-C5 113°; C4-C5-O6-C7 156°; C5-O6-C7-C8 -27° | 0.00 |
| 2 | H13-O1-O2-C3 87°; O1-O2-C3-C4 -71°; O2-C3-C4-C5 109°; C4-C5-O6-C7 1°; C5-O6-C7-C8 -92° | 1.91 |
| 3 | H13-O1-O2-C3 -88°; O1-O2-C3-C4 71°; O2-C3-C4-C5 -112°; C4-C5-O6-C7 0°; C5-O6-C7-C8 -99° | 1.95 |
| 4 | H13-O1-O2-C3 115°; O1-O2-C3-C4 -178°; O2-C3-C4-C5 -113°; C4-C5-O6-C7 -155°; C5-O6-C7-C8 30° | 4.35 |
| 5 | H13-O1-O2-C3 112°; O1-O2-C3-C4 -70°; O2-C3-C4-C5 -111°; C4-C5-O6-C7 -155°; C5-O6-C7-C8 29° | 4.81 |

OOC/C=C\Oc1ccccc1

| conformer | shape | ΔE (kJ/mol) |
| --- | --- | --- |
| 1 | H13-O1-O2-C3 -94°; O1-O2-C3-C4 74°; O2-C3-C4-C5 -4°; C4-C5-O6-C7 151°; C5-O6-C7-C8 152° | 0.00 |
| 2 | H13-O1-O2-C3 -88°; O1-O2-C3-C4 71°; O2-C3-C4-C5 -115°; C4-C5-O6-C7 -153°; C5-O6-C7-C8 -153° | 0.45 |
| 3 | H13-O1-O2-C3 -95°; O1-O2-C3-C4 73°; O2-C3-C4-C5 -5°; C4-C5-O6-C7 -160°; C5-O6-C7-C8 34° | 1.48 |
| 4 | H13-O1-O2-C3 111°; O1-O2-C3-C4 173°; O2-C3-C4-C5 123°; C4-C5-O6-C7 -152°; C5-O6-C7-C8 -152° | 1.63 |
| 5 | H13-O1-O2-C3 116°; O1-O2-C3-C4 -178°; O2-C3-C4-C5 -123°; C4-C5-O6-C7 151°; C5-O6-C7-C8 151° | 3.03 |

CN(C)[C@H](Cl)OC(=O)[C@]1(NN)CCCCc2scnc21

| conformer | shape | ΔE (kJ/mol) |
| --- | --- | --- |
| 1 | C1-N2-C4-Cl5 66°; N2-C4-O6-C7 -149°; C4-O6-C7-O8 -3°; O6-C7-C9-N10 177°; C7-C9-N10-N11 -62°; hydrogen bond N11-H···O8 2.29 Å | 0.00 |
| 2 | C1-N2-C4-Cl5 61°; N2-C4-O6-C7 -154°; C4-O6-C7-O8 4°; O6-C7-C9-N10 47°; C7-C9-N10-N11 49°; hydrogen bond N11-H···N19 2.22 Å | 0.34 |
| 3 | C1-N2-C4-Cl5 64°; N2-C4-O6-C7 -152°; C4-O6-C7-O8 6°; O6-C7-C9-N10 -177°; C7-C9-N10-N11 60° | 2.33 |
| 4 | C1-N2-C4-Cl5 -166°; N2-C4-O6-C7 -103°; C4-O6-C7-O8 -6°; O6-C7-C9-N10 178°; C7-C9-N10-N11 -58° | 2.98 |